**Conformers, calculated (isolated molecules, atoms numbered as in the SMILES, hydrogens last, machine-learned potential, ±0.004 eV)**

C=C[C@@H](OC(=O)Cc1ccc(Cl)cc1)P(C)C

conformer: shape, ΔE (eV)
1: C1-C2-C3-O4 133°; C2-C3-O4-C5 -133°; C3-O4-C5-O6 2°; O4-C5-C7-C8 81°; C5-C7-C8-C9 81°, 0.000
2: C1-C2-C3-O4 132°; C2-C3-O4-C5 -128°; C3-O4-C5-O6 5°; O4-C5-C7-C8 81°; C5-C7-C8-C9 85°, 0.014
3: C1-C2-C3-O4 -16°; C2-C3-O4-C5 -85°; C3-O4-C5-O6 -6°; O4-C5-C7-C8 -75°; C5-C7-C8-C9 -71°, 0.043

NS(=O)(=O)[C@@]1(/N=C/[C@@H]2CCc3cccnc3C2)CCO[C@@H]1C(F)F

1: H25-N1-S2-O3 53°; N1-S2-C5-N6 56°; S2-C5-N6-C7 81°; N6-C7-C8-C9 -125°; O20-C21-C22-F23 56°, 0.000
2: H25-N1-S2-O3 51°; N1-S2-C5-N6 50°; S2-C5-N6-C7 74°; N6-C7-C8-C9 114°; O20-C21-C22-F23 61°, 0.026
3: H25-N1-S2-O3 -114°; N1-S2-C5-N6 57°; S2-C5-N6-C7 92°; N6-C7-C8-C9 117°; O20-C21-C22-F23 -59°, 0.067
4: H25-N1-S2-O3 -107°; N1-S2-C5-N6 -172°; S2-C5-N6-C7 84°; N6-C7-C8-C9 -123°; O20-C21-C22-F23 -58°, 0.109
5: H25-N1-S2-O3 -155°; N1-S2-C5-N6 42°; S2-C5-N6-C7 69°; N6-C7-C8-C9 -123°; O20-C21-C22-F23 60°, 0.116

NS(=O)(=O)[C@@]1(/N=C/[C@H]2CCc3cccnc3C2)CCO[C@@H]1C(F)F

1: H25-N1-S2-O3 56°; N1-S2-C5-N6 57°; S2-C5-N6-C7 83°; N6-C7-C8-C9 101°; O20-C21-C22-F23 56°, 0.000
2: H25-N1-S2-O3 18°; N1-S2-C5-N6 57°; S2-C5-N6-C7 93°; N6-C7-C8-C9 -120°; O20-C21-C22-F23 59°, 0.088
3: H25-N1-S2-O3 59°; N1-S2-C5-N6 51°; S2-C5-N6-C7 95°; N6-C7-C8-C9 -3°; O20-C21-C22-F23 58°, 0.094
4: H25-N1-S2-O3 -29°; N1-S2-C5-N6 -54°; S2-C5-N6-C7 170°; N6-C7-C8-C9 -2°; O20-C21-C22-F23 -42°, 0.134
5: H25-N1-S2-O3 170°; N1-S2-C5-N6 -47°; S2-C5-N6-C7 176°; N6-C7-C8-C9 120°; O20-C21-C22-F23 -42°, 0.150

NS(=O)(=O)[C@@]1(/N=C\[C@@H]2CCc3cccnc3C2)CCO[C@@H]1C(F)F

1: H25-N1-S2-O3 -169°; N1-S2-C5-N6 178°; S2-C5-N6-C7 82°; N6-C7-C8-C9 -123°; O20-C21-C22-F23 57°, 0.000
2: H25-N1-S2-O3 53°; N1-S2-C5-N6 55°; S2-C5-N6-C7 80°; N6-C7-C8-C9 -122°; O20-C21-C22-F23 56°, 0.047
3: H25-N1-S2-O3 159°; N1-S2-C5-N6 -175°; S2-C5-N6-C7 83°; N6-C7-C8-C9 -124°; O20-C21-C22-F23 -60°, 0.104
4: H25-N1-S2-O3 -40°; N1-S2-C5-N6 50°; S2-C5-N6-C7 87°; N6-C7-C8-C9 -123°; O20-C21-C22-F23 164°, 0.148
5: H25-N1-S2-O3 119°; N1-S2-C5-N6 -58°; S2-C5-N6-C7 97°; N6-C7-C8-C9 -132°; O20-C21-C22-F23 57°, 0.233

C[C@@H]1C[C@H](C2CC2)C(=O)O1

1: C3-C4-C5-C6 156°, 0.000
2: C3-C4-C5-C6 -86°, 0.008
3: C3-C4-C5-C6 -39°, 0.019

CP(C)COC(=O)C[Si](C)(C)C

1: C1-P2-C4-O5 -53°; P2-C4-O5-C6 104°; C4-O5-C6-O7 -4°; O5-C6-C8-Si9 95°; C6-C8-Si9-C10 -70°, 0.000
2: C1-P2-C4-O5 50°; P2-C4-O5-C6 178°; C4-O5-C6-O7 0°; O5-C6-C8-Si9 93°; C6-C8-Si9-C10 61°, 0.006
3: C1-P2-C4-O5 -52°; P2-C4-O5-C6 -178°; C4-O5-C6-O7 -2°; O5-C6-C8-Si9 -98°; C6-C8-Si9-C10 -74°, 0.006
4: C1-P2-C4-O5 44°; P2-C4-O5-C6 163°; C4-O5-C6-O7 -3°; O5-C6-C8-Si9 72°; C6-C8-Si9-C10 152°, 0.031
5: C1-P2-C4-O5 177°; P2-C4-O5-C6 92°; C4-O5-C6-O7 4°; O5-C6-C8-Si9 98°; C6-C8-Si9-C10 -176°, 0.033